Bond lengths and angles, calculated (gas phase, atoms numbered as in the SMILES, hydrogens last)

**C#C[C@H]1C=C([S@@](C)=O)C1**

bond	length (Å)
C1#C2	1.206
C2-C3	1.455
C3-C4	1.523
C4=C5	1.338
C5-S6	1.762
S6-C7	1.800
S6=O8	1.479
C5-C9	1.515
C9-C3	1.573

angle	value (degrees)
C1-C2-C3	178.8
C2-C3-C4	116.7
C2-C3-C9	116.0
C4-C3-C9	86.3
C3-C4-C5	93.2
C4-C5-S6	129.3
C4-C5-C9	95.6
S6-C5-C9	134.9
C5-S6-C7	95.6
C5-S6-O8	106.6
C7-S6-O8	107.4
C5-C9-C3	84.8

**C#C[C@H]1C=C(c2ccc(C#N)cc2)C1**

bond	length (Å)
C1#C2	1.206
C2-C3	1.455
C3-C4	1.519
C4=C5	1.346
C5-C6	1.455
C6:C7	1.400
C7:C8	1.383
C8:C9	1.399
C9-C10	1.434
C10#N11	1.158
C9:C12	1.394
C12:C13	1.387
C5-C14	1.515
C14-C3	1.570
C13:C6	1.397

angle	value (degrees)
C1-C2-C3	178.9
C2-C3-C4	116.7
C2-C3-C14	116.3
C4-C3-C14	85.7
C3-C4-C5	94.2
C4-C5-C6	134.8
C4-C5-C14	94.3
C6-C5-C14	130.9
C5-C6-C7	121.1
C5-C6-C13	119.9
C7-C6-C13	119.0
C6-C7-C8	120.7
C7-C8-C9	119.7
C8-C9-C10	119.8

**C#C[C@H]1C=CC1**

bond	length (Å)
C1#C2	1.206
C2-C3	1.455
C3-C4	1.521
C4=C5	1.338
C5-C6	1.512
C6-C3	1.572

angle	value (degrees)
C1-C2-C3	179.1
C2-C3-C4	117.0
C2-C3-C6	116.4
C4-C3-C6	85.4
C3-C4-C5	94.2
C4-C5-C6	94.6
C5-C6-C3	85.7

**C#CCC1=C[C@H](C(C)C)C1**

bond	length (Å)
C1#C2	1.205
C2-C3	1.465
C3-C4	1.494
C4=C5	1.340
C5-C6	1.518
C6-C7	1.520
C7-C8	1.523
C7-C9	1.523
C6-C10	1.565
C10-C4	1.513

angle	value (degrees)
C1-C2-C3	178.6
C2-C3-C4	111.8
C3-C4-C5	134.4
C3-C4-C10	131.1
C5-C4-C10	94.5
C4-C5-C6	94.1
C5-C6-C7	117.3
C5-C6-C10	85.7
C7-C6-C10	116.0
C6-C7-C8	110.5
C6-C7-C9	110.8
C8-C7-C9	110.8
C6-C10-C4	85.7

**C#CCC1=C[C@H](Cl)C1**

bond	length (Å)
C1#C2	1.205
C2-C3	1.464
C3-C4	1.492
C4=C5	1.341
C5-C6	1.501
C6-Cl7	1.787
C6-C8	1.556
C8-C4	1.516

angle	value (degrees)
C1-C2-C3	178.6
C2-C3-C4	111.8
C3-C4-C5	134.4
C3-C4-C8	130.9
C5-C4-C8	94.7
C4-C5-C6	93.4
C5-C6-Cl7	115.8
C5-C6-C8	87.0
Cl7-C6-C8	115.3
C6-C8-C4	84.8

**C#CCC1=C[C@H](c2cccs2)C1**

bond	length (Å)
C1#C2	1.205
C2-C3	1.464
C3-C4	1.493
C4=C5	1.339
C5-C6	1.518
C6-C7	1.490
C7:C8	1.368
C8:C9	1.423
C9:C10	1.364
C10:S11	1.714
C6-C12	1.574
C12-C4	1.513
S11:C7	1.725

angle	value (degrees)
C1-C2-C3	179.1
C2-C3-C4	112.0
C3-C4-C5	134.1
C3-C4-C12	131.3
C5-C4-C12	94.5
C4-C5-C6	94.3
C5-C6-C7	117.3
C5-C6-C12	85.5
C7-C6-C12	116.6
C6-C7-C8	128.4
C6-C7-S11	120.9
C8-C7-S11	110.6
C7-C8-C9	113.2
C8-C9-C10	112.3